Isomers (calculated, gas phase, 298.15 K):

**C8H11NO3 (±0.02 eV)**

| isomer | enthalpy above the lowest of these (eV) |
| --- | --- |
| CC#C[C@@H](NCC(C)=O)C(=O)O | 1.296 |
| OCOCOCc1ccncc1 | 0.818 |
| C=C(C)COC(=O)OCCC#N | 0.392 |
| C=C[C@@H]1C(=O)NC(=O)[C@H]1COC | 0.000 |

**C13H22F3NO2Si2 (±0.013 eV)**

| isomer | enthalpy above the lowest of these (eV) |
| --- | --- |
| CC(=O)Nc1cocc1[Si@@](C)(CF)[C@@H](C(F)F)[Si](C)(C)C | 0.000 |
| CC(=O)Nc1cocc1[Si@@](C)(CF)[C@H](C(F)F)[Si](C)(C)C | 0.028 |

**C5H9F3N2OS (±0.02 eV)**

| isomer | enthalpy above the lowest of these (eV) |
| --- | --- |
| CS[C@@H](N)C(=O)NCC(F)(F)F | 0.210 |
| CSCNC(=O)NCC(F)(F)F | 0.000 |
| CSCNC(=O)[C@@H](N)C(F)(F)F | 0.308 |
| CC(C)NC(=S)NOC(F)(F)F | 1.788 |

**C9H16N2O2 (±0.01 eV)**

| isomer | enthalpy above the lowest of these (eV) |
| --- | --- |
| CC(=O)N[C@@H]1CCC[C@@H](C(C)=O)N1 | 0.000 |
| CC(=O)N[C@@H]1CCC[C@H](C(C)=O)N1 | 0.047 |

**C7H10F2O4S2 (±0.011 eV)**

| isomer | enthalpy above the lowest of these (eV) |
| --- | --- |
| O=C[C@@H]1COCS[C@H]1S(=O)(=O)CC(F)F | 0.000 |
| O=C[C@@H]1COCS[C@@H]1S(=O)(=O)CC(F)F | 0.016 |

**C15H21N5O2S (±0.014 eV)**

| isomer | enthalpy above the lowest of these (eV) |
| --- | --- |
| NC[C@@H](c1nnc(N[C@H]2C[C@@H]3CCC[C@@H]3CO2)o1)c1cncs1 | 0.002 |
| NC[C@@H](c1nnc(N[C@@H]2C[C@H]3CCC[C@H]3CO2)o1)c1cncs1 | 0.008 |
| NC[C@@H](c1nnc(N[C@@H]2C[C@H]3CCC[C@@H]3CO2)o1)c1cncs1 | 0.052 |
| NC[C@@H](c1nnc(N[C@@H]2C[C@@H]3CCC[C@H]3CO2)o1)c1cncs1 | 0.000 |

**C5H10N2O2 (±0.008 eV)**

| isomer | enthalpy above the lowest of these (eV) |
| --- | --- |
| CC(=O)NC/C=N/CO | 0.000 |
| CC(=O)NC/C=N\CO | 0.135 |

**C4H8NO2PS (±0.018 eV)**

| isomer | enthalpy above the lowest of these (eV) |
| --- | --- |
| CS(=O)(=O)C[P@@H]CC#N | 0.000 |
| CP(C)CC(=S)[N+](=O)[O-] | 2.556 |